# Bond lengths and angles of NCc1ccccc1OCc1c[nH]cc1[N+](=O)[O-] (calculated, isolated molecules, atoms numbered as in the SMILES, hydrogens last)

| bond | length (Å) |
| --- | --- |
| N1-C2 | 1.466 |
| C2-C3 | 1.507 |
| C3:C4 | 1.387 |
| C4:C5 | 1.395 |
| C5:C6 | 1.385 |
| C6:C7 | 1.396 |
| C7:C8 | 1.389 |
| C8-O9 | 1.365 |
| O9-C10 | 1.417 |
| C10-C11 | 1.490 |
| C11:C12 | 1.371 |
| C12:N13 | 1.375 |
| N13:C14 | 1.354 |
| C14:C15 | 1.375 |
| C15-N16 | 1.427 |
| N16=O17 | 1.229 |
| N16-O18 | 1.224 |
| C8:C3 | 1.403 |
| C15:C11 | 1.422 |

| angle | value (degrees) |
| --- | --- |
| N1-C2-C3 | 115.2 |
| C2-C3-C4 | 122.3 |
| C2-C3-C8 | 119.4 |
| C4-C3-C8 | 118.3 |
| C3-C4-C5 | 121.4 |
| C4-C5-C6 | 119.4 |
| C5-C6-C7 | 120.6 |
| C6-C7-C8 | 119.2 |
| C7-C8-O9 | 124.1 |
| C7-C8-C3 | 121.2 |
| O9-C8-C3 | 114.7 |
| C8-O9-C10 | 117.6 |
| O9-C10-C11 | 106.4 |
| C10-C11-C12 | 126.3 |